Calculated forces (±0.009 eV/Å), one bond to hydrogen stretched or pressed. Atoms in the order of the SMILES, hydrogens last

molecule,bond,relaxed length (Å),length (Å),"force on H, away from its neighbour (eV/Å)",energy above the relaxed shape (eV)
COCC/N=C(/CO)OC,C3–H15,1.090,1.308,-3.946,0.529